Geometry (computed, isolated molecules, Å, at the energy minimum):

29
C12H13FO3
H 0.709 -2.553 -4.830
H 1.728 -1.514 -0.984
H 1.335 -0.864 -4.390
H 0.225 1.483 4.329
C -0.418 -1.671 0.146
H 0.313 -3.022 -2.461
H 1.091 1.256 -0.472
C -0.626 0.203 2.807
C -0.620 2.583 2.705
C -1.291 0.146 1.583
H -2.459 -1.098 0.286
F -0.296 3.768 3.249
C -1.279 2.566 1.489
C 0.931 -1.814 -4.075
O -0.226 -0.887 -0.926
H -1.522 3.496 0.997
H 2.706 0.518 -0.633
O 1.390 0.113 -2.183
H -1.812 -1.941 1.706
C -0.285 1.424 3.379
H 2.237 1.875 -1.682
C -1.601 -1.188 0.951
C -1.611 1.336 0.933
H -2.115 1.302 -0.024
C 0.996 -1.105 -1.687
O 0.278 -2.612 0.434
C 0.711 -2.071 -2.789
C 1.880 0.985 -1.175
H -0.369 -0.715 3.319

Structure: C=C[C@@H](OC)OC(=O)Cc1ccc(F)cc1

31
C12H15NO3
H -1.921 -1.490 5.177
H 2.449 -0.089 0.162
C 2.710 0.111 -0.869
H -2.404 0.448 3.827
H 1.615 1.935 -1.211
H 4.541 -0.907 -0.798
C -1.835 0.211 -0.797
C -1.118 -1.593 0.824
C -1.720 -0.357 0.597
H -0.512 -3.060 2.264
O 2.019 0.960 -2.961
H -2.712 0.848 -0.882
H 0.202 1.586 -3.750
H 1.665 1.915 -4.701
H -1.197 -2.854 4.570
H -0.746 -2.166 -0.015
H -1.898 -0.592 -1.528
C 3.847 -0.333 -1.394
C -2.174 0.367 1.697
H 1.302 2.887 -3.251
H 4.100 -0.130 -2.423
C 1.247 1.894 -3.699
H -2.637 1.334 1.545
C -2.043 -0.130 2.986
O 0.427 0.278 -1.420
C -1.447 -1.372 3.208
C -0.982 -2.097 2.109
N -1.262 -1.852 4.507
C -0.627 1.060 -1.107
C 1.707 0.926 -1.619
O -0.596 2.263 -1.049

Structure: C=C[C@@H](OC)OC(=O)Cc1ccc(N)cc1

19
C6H10O3
H -0.428 -3.000 0.997
H 0.413 -3.993 -0.314
H 1.137 2.000 0.696
O 1.737 0.018 0.515
H -2.720 2.249 -1.086
C 1.628 1.214 1.271
H -2.207 0.956 -2.201
H -0.104 -0.639 1.145
O -0.198 0.204 -0.730
C -1.254 0.930 -0.301
O -1.629 0.974 0.842
H 1.066 1.043 2.191
C 0.769 -1.919 -0.352
H 1.425 -1.933 -1.213
C 0.224 -3.030 0.134
H -1.139 2.319 -1.907
C -1.879 1.668 -1.446
C 0.518 -0.581 0.251
H 2.641 1.522 1.508

Structure: C=C[C@@H](OC)OC(C)=O